# Bond lengths and angles (computed, gas phase, atoms numbered as in the SMILES, hydrogens last)

## FC(F)(F)[C@H]1CCC[C@H](c2ccccc2)N1

bond: length (Å)
F1-C2: 1.331
C2-F3: 1.343
C2-F4: 1.342
C2-C5: 1.522
C5-C6: 1.533
C6-C7: 1.525
C7-C8: 1.523
C8-C9: 1.528
C9-C10: 1.508
C10:C11: 1.395
C11:C12: 1.391
C12:C13: 1.390
C13:C14: 1.390
C14:C15: 1.390
C9-N16: 1.471
N16-C5: 1.455
C15:C10: 1.393

angle: value (degrees)
F1-C2-F3: 107.1
F1-C2-F4: 107.2
F1-C2-C5: 111.8
F3-C2-F4: 106.8
F3-C2-C5: 110.6
F4-C2-C5: 113.1
C2-C5-C6: 112.5
C2-C5-N16: 109.3
C6-C5-N16: 115.2
C5-C6-C7: 112.8
C6-C7-C8: 110.0
C7-C8-C9: 110.1
C8-C9-C10: 113.7
C8-C9-N16: 113.2

## F[C@H]1CCC[C@@H](C(F)(F)F)N1

bond: length (Å)
F1-C2: 1.413
C2-C3: 1.511
C3-C4: 1.522
C4-C5: 1.525
C5-C6: 1.527
C6-C7: 1.527
C7-F8: 1.343
C7-F9: 1.341
C7-F10: 1.331
C6-N11: 1.449
N11-C2: 1.415

angle: value (degrees)
F1-C2-C3: 107.6
F1-C2-N11: 112.1
C3-C2-N11: 112.1
C2-C3-C4: 110.8
C3-C4-C5: 110.0
C4-C5-C6: 112.8
C5-C6-C7: 112.2
C5-C6-N11: 111.2
C7-C6-N11: 114.4
C6-C7-F8: 109.5
C6-C7-F9: 110.6
C6-C7-F10: 114.9
F8-C7-F9: 107.0
F8-C7-F10: 107.0

## F[C@H]1CCC[C@H](C2CC2)N1

bond: length (Å)
F1-C2: 1.423
C2-C3: 1.513
C3-C4: 1.524
C4-C5: 1.524
C5-C6: 1.521
C6-C7: 1.500
C7-C8: 1.499
C8-C9: 1.505
C6-N10: 1.465
N10-C2: 1.413
C9-C7: 1.503

angle: value (degrees)
F1-C2-C3: 107.2
F1-C2-N10: 111.4
C3-C2-N10: 111.9
C2-C3-C4: 110.9
C3-C4-C5: 110.1
C4-C5-C6: 110.6
C5-C6-C7: 112.4
C5-C6-N10: 108.7
C7-C6-N10: 108.7
C6-C7-C8: 119.1
C6-C7-C9: 118.9
C8-C7-C9: 60.2
C7-C8-C9: 60.1
C8-C9-C7: 59.8

## F[C@H]1CCC[C@@H](C2CC2)N1

bond: length (Å)
F1-C2: 1.384
C2-C3: 1.508
C3-C4: 1.525
C4-C5: 1.524
C5-C6: 1.522
C6-C7: 1.500
C7-C8: 1.499
C8-C9: 1.506
C6-N10: 1.465
N10-C2: 1.439
C9-C7: 1.503

angle: value (degrees)
F1-C2-C3: 110.0
F1-C2-N10: 107.4
C3-C2-N10: 110.3
C2-C3-C4: 109.7
C3-C4-C5: 110.2
C4-C5-C6: 110.6
C5-C6-C7: 112.5
C5-C6-N10: 109.0
C7-C6-N10: 108.9
C6-C7-C8: 119.3
C6-C7-C9: 119.2
C8-C7-C9: 60.2
C7-C8-C9: 60.0
C8-C9-C7: 59.8

## F[C@H]1CCC[C@H](F)N1

bond: length (Å)
F1-C2: 1.420
C2-C3: 1.512
C3-C4: 1.523
C4-C5: 1.524
C5-C6: 1.508
C6-F7: 1.383
C6-N8: 1.443
N8-C2: 1.417

angle: value (degrees)
F1-C2-C3: 107.2
F1-C2-N8: 111.0
C3-C2-N8: 112.2
C2-C3-C4: 110.6
C3-C4-C5: 109.8
C4-C5-C6: 110.1
C5-C6-F7: 109.8
C5-C6-N8: 110.5
F7-C6-N8: 106.5
C6-N8-C2: 115.8

## F[C@H]1CCC[C@@H](F)N1

bond: length (Å)
F1-C2: 1.407
C2-C3: 1.512
C3-C4: 1.522
C4-C5: 1.522
C5-C6: 1.512
C6-F7: 1.407
C6-N8: 1.420
N8-C2: 1.420

angle: value (degrees)
F1-C2-C3: 107.8
F1-C2-N8: 111.6
C3-C2-N8: 111.9
C2-C3-C4: 110.8
C3-C4-C5: 109.4
C4-C5-C6: 110.7
C5-C6-F7: 107.8
C5-C6-N8: 111.9
F7-C6-N8: 111.6
C6-N8-C2: 119.3